Computed heats of reaction (isolated molecules, 298.15 K, ±2 kJ/mol):

| reaction | type | heat of reaction (kJ/mol) |
| --- | --- | --- |
| CS(=O)C(=N)CCl + C = CC(=N)S(C)=O + CCl | exchange of groups with methane | 2.2 |
| O=NOCC(O)CS + ClCl = O=NOCC(O)(Cl)CS + Cl | chlorination of a saturated carbon | -148.9 |
| ONc1ncc[nH]1 + O[N+](=O)[O-] = O=[N+]([O-])c1c[nH]c(NO)n1 + O | nitration of the aromatic ring with nitric acid | -119.4 |
| C#CC(C)Br = C#CC=C + Br | loss of hydrogen bromide | 60.1 |
| C=CC1CCCC1=O + ClCl = C=CC1CCC(Cl)C1=O + Cl | chlorination of a saturated carbon | -113.5 |
| FC(F)CSC[SiH3] + OO = O=S(C[SiH3])CC(F)F + O | oxidation of the sulfur atom with hydrogen peroxide | -210.8 |